## Computed geometry (isolated molecules, Å, at the energy minimum)

### N[N@@]1C[C@H]1CO, C3H8N2O

14
N[N@@]1C[C@H]1CO C3H8N2O
N 1.5551 0.2580 0.3537
N 0.3633 0.2266 1.1971
C -0.6773 1.1120 0.6430
C -0.7900 -0.3449 0.4664
C -0.6185 -0.9926 -0.8883
O -0.0549 -0.1599 -1.8734
H 2.0555 1.0897 0.6488
H 2.1208 -0.5154 0.6873
H -0.4045 1.6755 -0.2386
H -1.2665 1.6284 1.3852
H -1.4449 -0.8944 1.1307
H -1.6039 -1.2882 -1.2465
H -0.0285 -1.9085 -0.7657
H 0.7945 0.1138 -1.4998

Rotational constants (GHz): 5.360, 3.352, 2.711

### N[N@@]1C[C@@H]1Cc1ccccc1, C9H12N2

23
N[N@@]1C[C@@H]1Cc1ccccc1 C9H12N2
N -1.4706 0.0771 -2.6291
N -1.8043 0.4975 -1.2766
C -2.9633 -0.2758 -0.7947
C -1.5986 -0.6250 -0.3547
C -1.0633 -0.2615 1.0047
C 0.4244 -0.0357 0.9607
C 0.9405 1.1373 0.4051
C 2.3132 1.3333 0.3157
C 3.1918 0.3584 0.7793
C 2.6879 -0.8117 1.3334
C 1.3126 -1.0051 1.4218
H -1.9088 0.7693 -3.2289
H -0.4740 0.2564 -2.7115
H -3.4316 -0.9218 -1.5228
H -3.6197 0.2710 -0.1332
H -1.1678 -1.5041 -0.8190
H -1.5712 0.6409 1.3471
H -1.2986 -1.0601 1.7102
H 0.2557 1.8905 0.0389
H 2.6986 2.2481 -0.1127
H 4.2594 0.5120 0.7112
H 3.3628 -1.5731 1.6986
H 0.9249 -1.9177 1.8565

Rotational constants (GHz): 2.431, 0.649, 0.576

### N[N@@]1C[C@@H]1Cl, C2H5ClN2

10
N[N@@]1C[C@@H]1Cl C2H5ClN2
N -1.1349 -0.5584 0.8202
N -0.0781 0.4037 0.5415
C 1.0656 -0.2805 -0.0939
C 0.1084 0.4932 -0.8938
Cl 0.5148 2.0671 -1.5299
H -1.9703 0.0090 0.9285
H -0.9293 -0.8926 1.7568
H 2.0243 0.1501 0.1483
H 1.0032 -1.3570 -0.1697
H -0.6037 -0.0346 -1.5082

Rotational constants (GHz): 11.000, 2.393, 2.134

### N[N@@]1C[C@@H]1S, C2H6N2S

11
N[N@@]1C[C@@H]1S C2H6N2S
N 1.0850 -1.0995 -0.7582
N -0.1309 -0.3231 -0.5634
C -0.5258 -0.3786 0.8584
C 0.1510 0.8100 0.3139
S -0.6418 2.3676 -0.0179
H 1.4835 -0.7357 -1.6184
H 0.7570 -2.0294 -1.0007
H -1.5924 -0.3608 1.0270
H 0.0590 -1.0331 1.4896
H 1.1897 0.9403 0.5867
H -1.8343 1.8422 -0.3169

Rotational constants (GHz): 10.557, 2.367, 2.120

### N[N@@]1C[C@H]1S, C2H6N2S

11
N[N@@]1C[C@H]1S C2H6N2S
N -1.4999 -0.1379 -0.6338
N -0.5433 -0.7584 0.2213
C 0.7278 -1.0277 -0.4242
C 0.6482 0.0187 0.6305
S 0.9117 1.6916 0.1007
H -1.1623 0.7830 -0.9145
H -2.3175 0.0120 -0.0566
H 0.8307 -0.6743 -1.4432
H 1.1792 -1.9850 -0.2088
H 0.9884 -0.2012 1.6312
H 0.2371 2.2793 1.0974

Rotational constants (GHz): 7.161, 3.178, 2.550